Computed bond strengths (gas phase, 298.15 K, ±1.9 kJ/mol)

O=[N+]([O-])C=CS

bond  radicals formed                               bond dissociation enthalpy (kJ/mol)
C-N   O=[N+][O-] + [CH]=CS                          302.1
S-H   O=[N+]([O-])C=C[S] + [H] (hydrogen atom)      347.5
C-S   [CH]=C[N+](=O)[O-] + [SH] (sulfanyl radical)  377.7
C-H   O=[N+]([O-])C=[C]S + [H] (hydrogen atom)      449.3
C-H   O=[N+]([O-])[C]=CS + [H] (hydrogen atom)      486.1

O=[N+]([O-])C=Cc1ccco1

bond  radicals formed                                 bond dissociation enthalpy (kJ/mol)
C-N   O=[N+][O-] + [CH]=Cc1ccco1                      309.3
C-H   O=[N+]([O-])C=[C]c1ccco1 + [H] (hydrogen atom)  449.3
C-H   O=[N+]([O-])[C]=Cc1ccco1 + [H] (hydrogen atom)  495.0
C-H   O=[N+]([O-])C=Cc1cc[c]o1 + [H] (hydrogen atom)  503.0
C-H   O=[N+]([O-])C=Cc1[c]cco1 + [H] (hydrogen atom)  504.2
C-H   O=[N+]([O-])C=Cc1c[c]co1 + [H] (hydrogen atom)  504.4
C-C   [CH]=C[N+](=O)[O-] + [c]1ccco1                  545.3

BrC=CC1CO1

bond  radicals formed                      bond dissociation enthalpy (kJ/mol)
C-Br  [Br] (bromine atom) + [CH]=CC1CO1    338.8
C-H   BrC=C[C]1CO1 + [H] (hydrogen atom)   385.6
C-H   BrC=CC1[CH]O1 + [H] (hydrogen atom)  434.6
C-C   [CH]=CBr + [CH]1CO1                  445.5
C-H   Br[C]=CC1CO1 + [H] (hydrogen atom)   455.9
C-H   BrC=[C]C1CO1 + [H] (hydrogen atom)   456.4

BrC=Cc1ccccc1

bond  radicals formed                         bond dissociation enthalpy (kJ/mol)
C-Br  [Br] (bromine atom) + [CH]=Cc1ccccc1    334.2
C-H   BrC=[C]c1ccccc1 + [H] (hydrogen atom)   425.2
C-H   Br[C]=Cc1ccccc1 + [H] (hydrogen atom)   453.1
C-H   BrC=Cc1[c]cccc1 + [H] (hydrogen atom)   468.4
C-H   BrC=Cc1c[c]ccc1 + [H] (hydrogen atom)   471.7
C-H   BrC=Cc1cc[c]cc1 + [H] (hydrogen atom)   473.2
C-C   [CH]=CBr + [c]1ccccc1 (phenyl radical)  480.9